Molecules relaxed and distorted: calculated positions (Å); atoms in the order of the SMILES, hydrogens last

COCC(=C=O)CN(C)C:

1.479 eV higher:
| atom | x (Å) | y (Å) | z (Å) |
| --- | --- | --- | --- |
| C1 | -1.592 | 2.981 | -0.253 |
| O2 | -0.374 | 2.353 | -0.696 |
| C3 | -0.475 | 1.179 | -1.330 |
| C4 | -0.913 | 0.015 | -0.236 |
| C5 | -2.126 | -0.429 | -0.229 |
| O6 | -3.188 | -0.893 | -0.203 |
| C7 | 0.162 | -0.280 | 0.750 |
| N8 | 1.302 | -1.058 | 0.092 |
| C9 | 2.362 | -1.099 | 1.052 |
| C10 | 0.871 | -2.339 | -0.318 |
| H11 | -1.376 | 4.028 | 0.183 |
| H12 | -2.290 | 3.095 | -1.087 |
| H13 | -2.129 | 2.430 | 0.488 |
| H14 | 0.422 | 0.845 | -1.710 |
| H15 | -1.256 | 1.188 | -2.054 |
| H16 | -0.316 | -0.948 | 1.630 |
| H17 | 0.535 | 0.603 | 1.200 |
| H18 | 3.215 | -1.670 | 0.552 |
| H19 | 2.175 | -1.610 | 1.862 |
| H20 | 2.751 | -0.117 | 1.268 |
| H21 | 0.027 | -2.337 | -0.967 |
| H22 | 0.472 | -2.918 | 0.576 |
| H23 | 1.676 | -2.815 | -0.686 |

Relaxed:
| atom | x (Å) | y (Å) | z (Å) |
| --- | --- | --- | --- |
| C1 | -1.583 | 2.986 | -0.253 |
| O2 | -0.368 | 2.414 | -0.686 |
| C3 | -0.548 | 1.135 | -1.262 |
| C4 | -0.891 | 0.081 | -0.242 |
| C5 | -2.093 | -0.452 | -0.223 |
| O6 | -3.158 | -0.925 | -0.218 |
| C7 | 0.155 | -0.326 | 0.760 |
| N8 | 1.257 | -1.038 | 0.128 |
| C9 | 2.388 | -1.112 | 1.035 |
| C10 | 0.851 | -2.371 | -0.279 |
| H11 | -1.350 | 3.972 | 0.137 |
| H12 | -2.285 | 3.083 | -1.086 |
| H13 | -2.051 | 2.388 | 0.533 |
| H14 | 0.409 | 0.877 | -1.710 |
| H15 | -1.311 | 1.178 | -2.046 |
| H16 | -0.297 | -0.919 | 1.572 |
| H17 | 0.562 | 0.583 | 1.206 |
| H18 | 3.213 | -1.625 | 0.545 |
| H19 | 2.147 | -1.655 | 1.962 |
| H20 | 2.713 | -0.107 | 1.298 |
| H21 | 0.013 | -2.309 | -0.970 |
| H22 | 0.549 | -2.990 | 0.582 |
| H23 | 1.679 | -2.866 | -0.784 |

CC(=O)c1ccnc(-c2ccc(Cl)cc2)n1:

0.602 eV higher:
| atom | x (Å) | y (Å) | z (Å) |
| --- | --- | --- | --- |
| C1 | -1.424 | -3.393 | -0.313 |
| C2 | -2.412 | -2.351 | -0.817 |
| O3 | -3.452 | -2.622 | -1.260 |
| C4 | -1.932 | -0.882 | -0.736 |
| C5 | -2.835 | 0.082 | -1.149 |
| C6 | -2.395 | 1.351 | -1.055 |
| N7 | -1.179 | 1.710 | -0.623 |
| C8 | -0.375 | 0.629 | -0.223 |
| C9 | 0.900 | 1.012 | 0.340 |
| C10 | 1.756 | -0.021 | 0.738 |
| C11 | 3.050 | 0.245 | 1.198 |
| C12 | 3.476 | 1.576 | 1.312 |
| Cl13 | 5.024 | 1.956 | 1.896 |
| C14 | 2.619 | 2.601 | 0.884 |
| C15 | 1.365 | 2.311 | 0.399 |
| N16 | -0.772 | -0.633 | -0.253 |
| H17 | -1.844 | -4.385 | -0.440 |
| H18 | -1.168 | -3.156 | 0.706 |
| H19 | -0.479 | -3.286 | -0.879 |
| H20 | -3.867 | -0.142 | -1.537 |
| H21 | -3.001 | 2.249 | -1.424 |
| H22 | 1.449 | -1.068 | 0.703 |
| H23 | 3.677 | -0.524 | 1.608 |
| H24 | 2.937 | 3.630 | 0.940 |
| H25 | 0.718 | 3.104 | 0.055 |

Relaxed:
| atom | x (Å) | y (Å) | z (Å) |
| --- | --- | --- | --- |
| C1 | -1.399 | -3.373 | -0.328 |
| C2 | -2.383 | -2.351 | -0.812 |
| O3 | -3.478 | -2.638 | -1.245 |
| C4 | -1.972 | -0.901 | -0.748 |
| C5 | -2.845 | 0.088 | -1.180 |
| C6 | -2.381 | 1.391 | -1.087 |
| N7 | -1.174 | 1.691 | -0.612 |
| C8 | -0.408 | 0.666 | -0.219 |
| C9 | 0.935 | 0.984 | 0.313 |
| C10 | 1.786 | -0.036 | 0.744 |
| C11 | 3.047 | 0.260 | 1.242 |
| C12 | 3.454 | 1.586 | 1.309 |
| Cl13 | 5.024 | 1.960 | 1.931 |
| C14 | 2.624 | 2.616 | 0.886 |
| C15 | 1.366 | 2.310 | 0.390 |
| N16 | -0.760 | -0.625 | -0.268 |
| H17 | -1.833 | -4.362 | -0.433 |
| H18 | -1.140 | -3.176 | 0.712 |
| H19 | -0.474 | -3.298 | -0.898 |
| H20 | -3.821 | -0.166 | -1.563 |
| H21 | -2.993 | 2.226 | -1.401 |
| H22 | 1.451 | -1.060 | 0.685 |
| H23 | 3.708 | -0.525 | 1.576 |
| H24 | 2.963 | 3.639 | 0.947 |
| H25 | 0.705 | 3.095 | 0.054 |

Fc1ccc([C@@H](Br)CC(F)F)cc1:

1.004 eV higher:
| atom | x (Å) | y (Å) | z (Å) |
| --- | --- | --- | --- |
| F1 | -2.410 | -0.713 | -3.778 |
| C2 | -1.598 | -0.577 | -2.719 |
| C3 | -1.164 | -1.709 | -2.059 |
| C4 | -0.319 | -1.552 | -0.965 |
| C5 | 0.078 | -0.287 | -0.543 |
| C6 | 0.962 | -0.151 | 0.658 |
| Br7 | 2.720 | 0.559 | 0.112 |
| C8 | 0.372 | 0.734 | 1.740 |
| C9 | 1.184 | 0.762 | 3.008 |
| F10 | 0.530 | 1.505 | 3.939 |
| F11 | 1.294 | -0.500 | 3.508 |
| C12 | -0.377 | 0.834 | -1.239 |
| C13 | -1.218 | 0.698 | -2.332 |
| H14 | -1.481 | -2.684 | -2.398 |
| H15 | 0.034 | -2.428 | -0.438 |
| H16 | 1.195 | -1.132 | 1.062 |
| H17 | -0.617 | 0.348 | 1.997 |
| H18 | 0.256 | 1.757 | 1.383 |
| H19 | 2.488 | 1.285 | 2.857 |
| H20 | -0.054 | 1.822 | -0.940 |
| H21 | -1.576 | 1.554 | -2.884 |

Relaxed:
| atom | x (Å) | y (Å) | z (Å) |
| --- | --- | --- | --- |
| F1 | -2.410 | -0.713 | -3.778 |
| C2 | -1.598 | -0.577 | -2.719 |
| C3 | -1.164 | -1.709 | -2.059 |
| C4 | -0.319 | -1.552 | -0.965 |
| C5 | 0.078 | -0.287 | -0.543 |
| C6 | 0.962 | -0.151 | 0.658 |
| Br7 | 2.720 | 0.559 | 0.112 |
| C8 | 0.372 | 0.734 | 1.740 |
| C9 | 1.184 | 0.762 | 3.008 |
| F10 | 0.530 | 1.505 | 3.939 |
| F11 | 1.294 | -0.500 | 3.508 |
| C12 | -0.377 | 0.834 | -1.239 |
| C13 | -1.218 | 0.698 | -2.332 |
| H14 | -1.481 | -2.684 | -2.398 |
| H15 | 0.034 | -2.428 | -0.438 |
| H16 | 1.195 | -1.132 | 1.062 |
| H17 | -0.617 | 0.348 | 1.997 |
| H18 | 0.256 | 1.757 | 1.383 |
| H19 | 2.187 | 1.163 | 2.891 |
| H20 | -0.054 | 1.822 | -0.940 |
| H21 | -1.576 | 1.554 | -2.884 |

N/N=C\C=C/[SiH3]:

Relaxed:
| atom | x (Å) | y (Å) | z (Å) |
| --- | --- | --- | --- |
| N1 | -0.905 | -2.365 | 1.505 |
| N2 | -0.142 | -2.217 | 0.369 |
| C3 | -0.016 | -1.035 | -0.123 |
| C4 | -0.607 | 0.197 | 0.380 |
| C5 | -0.277 | 1.420 | -0.081 |
| Si6 | 1.003 | 1.787 | -1.388 |
| H7 | -0.818 | -1.612 | 2.175 |
| H8 | -0.680 | -3.248 | 1.929 |
| H9 | 0.582 | -0.987 | -1.027 |
| H10 | -1.377 | 0.107 | 1.137 |
| H11 | -0.806 | 2.262 | 0.354 |
| H12 | 2.363 | 1.500 | -0.891 |
| H13 | 0.770 | 0.976 | -2.599 |
| H14 | 0.913 | 3.216 | -1.739 |

0.476 eV higher:
| atom | x (Å) | y (Å) | z (Å) |
| --- | --- | --- | --- |
| N1 | -0.905 | -2.365 | 1.505 |
| N2 | -0.156 | -2.335 | 0.418 |
| C3 | -0.016 | -1.035 | -0.123 |
| C4 | -0.607 | 0.197 | 0.380 |
| C5 | -0.277 | 1.420 | -0.081 |
| Si6 | 1.003 | 1.787 | -1.388 |
| H7 | -0.818 | -1.612 | 2.175 |
| H8 | -0.680 | -3.248 | 1.929 |
| H9 | 0.582 | -0.987 | -1.027 |
| H10 | -1.377 | 0.107 | 1.137 |
| H11 | -0.806 | 2.262 | 0.354 |
| H12 | 2.363 | 1.500 | -0.891 |
| H13 | 0.770 | 0.976 | -2.599 |
| H14 | 0.913 | 3.216 | -1.739 |